## Calculated proton affinities (gas phase, 298.15 K, ±1.9 kJ/mol)

### C=CCNC=CCCl

ion formed	atom	proton affinity (kJ/mol)
C=CC[NH2+]C=CCCl	N	905

### CC(N=O)N(C)C

ion formed	atom	proton affinity (kJ/mol)
CC(N=O)[NH+](C)C	N	926

### CN=CCCCO

ion formed	atom	proton affinity (kJ/mol)
C[NH+]=CCCCO	N	975

### N#CC1NC(=O)NC1=O

ion formed	atom	proton affinity (kJ/mol)
N#CC1NC(=[OH+])NC1=O	O	780
N#CC1NC(=O)NC1=[OH+]	O	760
[NH+]#CC1NC(=O)NC1=O	N	747

### N#CCCCCON=O

ion formed	atom	proton affinity (kJ/mol)
[NH+]#CCCCCON=O	N	809

### C=CCC1C=CNC=C1

ion formed	atom	proton affinity (kJ/mol)
C=CCC1C=C[NH2+]C=C1	N	883

### C=CC(F)OC(C)=N

ion formed	atom	proton affinity (kJ/mol)
C=CC(F)OC(C)=[NH2+]	N	926
C=CC(F)[OH+]C(C)=N	O	758

### C#CCC(=O)NCCO

ion formed	atom	proton affinity (kJ/mol)
C#CCC(=[OH+])NCCO	O	920

### CC#Cc1ncn[nH]1

ion formed	atom	proton affinity (kJ/mol)
CC#Cc1[nH]nc[nH+]1	N	918
CC#Cc1nc[nH+][nH]1	N	866

### CC(=O)C=CCOO

ion formed	atom	proton affinity (kJ/mol)
CC(=[OH+])C=CCOO	O	859
CC(=O)C=CC[OH+]O	O	742

### CCc1nccc(S)n1

ion formed	atom	proton affinity (kJ/mol)
CCc1nc(S)cc[nH+]1	N	931
CCc1nccc(S)[nH+]1	N	908
CCc1nccc([SH2+])n1	S	756